Geometry and vibrations, computed (gas phase, Å, at the energy minimum):

CSc1ccc(C(F)F)c(CNc2nncs2)c1, C11H11F2N3S2:

Harmonic vibrations (cm^-1): 30, 33, 48, 60, 69, 99, 129, 145, 157, 199, 232, 249, 261, 276, 309, 338, 410, 414, 433, 459, 507, 526, 558, 569, 597, 607, 628, 653, 711, 746, 751, 762, 775, 794, 816, 836, 899, 907, 933, 969, 976, 989, 999, 1050, 1063, 1080, 1096, 1126, 1160, 1221, 1230, 1249, 1254, 1290, 1326, 1334, 1363, 1373, 1382, 1416, 1452, 1473, 1478, 1494, 1495, 1522, 1535, 1558, 1613, 1646, 3048, 3097, 3111, 3142, 3151, 3155, 3173, 3193, 3226, 3246, 3617
Zero-point energy: 558 kJ/mol
Entropy at 298.15 K (vibrations below 60 cm^-1 counted as 60): 556.6 J/(mol K)
Rotational constants (GHz): 0.351, 0.316, 0.186

29
CSc1ccc(C(F)F)c(CNc2nncs2)c1 C11H11F2N3S2
C -2.2747 2.2188 1.1050
H -2.8103 -0.3612 0.4941
C -0.1154 -1.8912 1.6110
H 1.3701 3.3190 -1.5020
N -1.2727 -1.1705 1.6037
H -1.7639 -1.4773 -0.3807
C 0.0917 0.2070 -1.0768
S 0.7499 -2.2176 3.0825
C 0.7197 2.5308 -1.1479
H -0.5011 3.8499 0.0067
N 0.4177 -2.4324 0.5487
C -1.7780 -0.6563 0.3318
H -2.2445 3.2764 1.3591
H 3.2148 -1.1372 -3.2805
H 2.7047 -3.6284 2.5155
H 2.4056 -1.3414 -1.7146
F -3.4985 1.9532 0.5681
C 2.3277 -0.8917 -2.7021
C 1.8468 -3.1257 2.1006
H -1.4019 -0.5460 2.3827
C -1.1675 1.8204 0.1886
H 1.4504 -1.2711 -3.2200
C 0.9425 1.2096 -1.5433
H 0.2445 -0.8235 -1.3563
F -2.2293 1.5153 2.2849
C -0.9545 0.4932 -0.2040
S 2.3049 0.9035 -2.6033
N 1.5523 -3.1492 0.8425
C -0.3310 2.8239 -0.2941

CSc1ccc(C(N)=O)c(NCc2ncc[nH]2)c1/C=N\O, C13H15N5O2S:

Harmonic vibrations (cm^-1): 18, 34, 48, 56, 66, 71, 74, 85, 119, 143, 145, 163, 196, 211, 229, 282, 294, 328, 344, 377, 403, 413, 426, 431, 461, 491, 527, 542, 561, 600, 631, 635, 647, 680, 685, 700, 726, 746, 752, 777, 789, 810, 854, 867, 875, 884, 893, 907, 929, 959, 980, 982, 998, 1001, 1018, 1067, 1109, 1130, 1134, 1154, 1179, 1196, 1217, 1234, 1268, 1288, 1320, 1330, 1357, 1364, 1368, 1387, 1408, 1425, 1462, 1474, 1481, 1488, 1489, 1507, 1513, 1590, 1601, 1612, 1628, 1696, 1742, 3054, 3071, 3136, 3150, 3158, 3176, 3200, 3214, 3261, 3286, 3517, 3557, 3646, 3703, 3833
Zero-point energy: 736 kJ/mol
Entropy at 298.15 K (vibrations below 60 cm^-1 counted as 60): 619.4 J/(mol K)
Rotational constants (GHz): 0.327, 0.283, 0.214

36
CSc1ccc(C(N)=O)c(NCc2ncc[nH]2)c1/C=N\O C13H15N5O2S
C -0.1775 -0.3452 0.8112
C 0.4302 -0.7110 -0.4028
O 0.8595 0.6809 4.1589
S 2.6110 -1.3715 -1.9752
C -1.3702 2.0911 -0.3339
C -0.3368 -0.7577 -1.6684
C 0.1151 0.1780 3.3333
N -2.0573 2.2965 -1.4362
H -0.0393 -0.0931 -2.4706
H -1.4671 1.8128 1.7832
H 3.6683 -0.8594 0.6103
H -1.7701 -0.4565 2.8605
H 0.9747 3.4534 -2.0876
C 2.6012 -0.7015 0.6692
H -2.9583 1.4871 0.9000
H 0.6377 2.4462 0.2282
H 2.1793 -3.6625 -1.3717
C -1.1786 2.8884 -2.3131
C 2.0037 -0.3100 1.8556
N -0.0861 2.5264 -0.4649
C -1.8772 1.3765 0.8725
N -1.1607 -0.1676 3.6106
H -1.4816 3.1778 -3.3034
O -1.6390 -2.3846 -0.9031
H -2.0454 -0.5197 0.1031
H 0.8670 -3.0074 -2.3899
H -1.5117 0.0569 4.5234
H -2.3579 -2.9019 -1.2747
H 2.4338 -3.4219 -3.1113
H 2.5888 -0.1412 2.7480
N -1.5680 -0.0691 0.8719
C 0.6219 -0.1568 1.9521
C 1.8161 -0.9158 -0.4607
N -1.3161 -1.5215 -1.9682
C 0.0506 3.0366 -1.7325
C 1.9400 -3.0326 -2.2238

CSc1ccc(/C=C\NC(C)=O)c(Nc2nnno2)c1CCO, C14H17N5O3S:

Harmonic vibrations (cm^-1): 10, 30, 35, 45, 49, 59, 65, 74, 83, 98, 114, 116, 138, 182, 188, 211, 233, 247, 254, 258, 276, 307, 318, 344, 361, 401, 423, 449, 472, 522, 536, 550, 576, 600, 608, 624, 631, 639, 655, 665, 700, 742, 754, 758, 766, 780, 833, 840, 866, 899, 957, 969, 975, 979, 990, 995, 1004, 1009, 1021, 1033, 1058, 1062, 1098, 1124, 1124, 1163, 1191, 1233, 1235, 1249, 1259, 1281, 1293, 1302, 1329, 1357, 1366, 1379, 1399, 1414, 1435, 1447, 1455, 1475, 1478, 1488, 1490, 1495, 1496, 1502, 1527, 1529, 1600, 1634, 1656, 1711, 1771, 3026, 3047, 3053, 3053, 3077, 3102, 3127, 3139, 3148, 3167, 3183, 3184, 3220, 3230, 3540, 3619, 3862
Zero-point energy: 815 kJ/mol
Entropy at 298.15 K (vibrations below 60 cm^-1 counted as 60): 681.0 J/(mol K)
Rotational constants (GHz): 0.301, 0.171, 0.123

40
CSc1ccc(/C=C\NC(C)=O)c(Nc2nnno2)c1CCO C14H17N5O3S
C -0.4960 -0.3808 1.6849
O -3.3175 0.0149 2.5048
C -0.1413 0.9794 -0.3256
N -1.8532 -2.2193 -2.9390
H 3.4467 -0.3191 -3.3283
C -0.0197 1.5010 -2.7566
H -1.8650 0.1100 3.9881
H 2.5073 1.2253 1.7775
H 2.8246 1.2667 3.9906
C 2.8607 0.1799 3.9853
C -0.9156 0.0986 0.4415
H 3.6374 0.1619 -5.0321
S 1.2268 -0.5320 3.7768
H 3.2023 -0.1681 4.9572
O 1.4118 1.4466 -5.1301
C 1.1054 1.3455 0.1778
N -3.0806 -2.2143 -2.7412
H -0.7311 -1.9644 3.1000
C 0.7481 0.0481 2.1817
H 1.4967 0.1998 -2.2388
C -0.6572 1.5534 -1.5807
N -3.4621 -1.5041 -1.6435
C -2.3230 -1.0571 -1.1608
C 1.7854 0.7710 -4.1943
C 2.9384 -0.1945 -4.2829
N -2.1803 -0.3043 -0.0592
H -0.4076 1.9701 -3.6475
C -1.3583 -1.3320 2.4707
H -1.6259 2.0334 -1.5523
C 1.5473 0.8937 1.4139
O -1.2671 -1.4276 -1.8576
H 2.5565 -1.1647 -4.5991
H 3.5469 -0.1747 3.2199
H -2.9711 -0.2541 0.5692
C -2.3688 -0.6261 3.3577
H -1.8974 -1.9942 1.7923
H 1.7164 2.0356 -0.3889
H -2.8706 -1.3553 3.9970
H -3.9172 0.5391 3.0372
N 1.1680 0.8130 -2.9656

CSc1ccc(/C=N/C2CCCC2)s1, C11H15NS2:

Harmonic vibrations (cm^-1): 8, 26, 41, 52, 69, 93, 138, 157, 223, 235, 257, 269, 324, 375, 429, 457, 517, 545, 564, 590, 655, 675, 720, 722, 758, 816, 836, 868, 881, 899, 920, 927, 955, 975, 976, 992, 1014, 1025, 1031, 1055, 1084, 1113, 1197, 1208, 1228, 1237, 1260, 1262, 1310, 1313, 1321, 1339, 1350, 1353, 1357, 1363, 1409, 1472, 1477, 1485, 1489, 1490, 1496, 1516, 1565, 1686, 2988, 3014, 3042, 3045, 3050, 3052, 3061, 3101, 3105, 3112, 3117, 3149, 3151, 3207, 3227
Zero-point energy: 627 kJ/mol
Entropy at 298.15 K (vibrations below 60 cm^-1 counted as 60): 516.1 J/(mol K)
Rotational constants (GHz): 1.421, 0.208, 0.194

29
CSc1ccc(/C=N/C2CCCC2)s1 C11H15NS2
H 2.8036 -1.3664 2.5217
C 2.1879 -0.4285 0.6316
C 2.4008 -0.4193 2.1666
S -2.1965 0.1891 -0.2107
H -1.5054 -3.0562 -1.6160
H -4.0346 -2.3683 -1.9717
H 2.5657 -1.3545 0.1824
C -4.8606 1.4641 -2.3107
C -1.2186 -1.1632 -0.6186
C 3.0428 1.7341 1.3128
C 0.1914 -1.2187 -0.2754
H -5.7710 2.0542 -2.3905
S -5.1269 0.2929 -0.9576
H 2.4763 1.2313 -0.7588
N 0.7737 -0.2678 0.3373
C 3.3242 0.7698 2.4624
C -3.5809 -0.5235 -0.9540
H -4.0242 2.1205 -2.0873
H 3.8018 2.5068 1.2007
H 3.1448 1.2026 3.4451
H 0.7198 -2.1304 -0.5779
H -4.6867 0.9333 -3.2425
C -3.2948 -1.7604 -1.4745
C -1.9408 -2.1263 -1.2807
H 1.4315 -0.2730 2.6422
H 3.9672 0.4842 -0.1778
H 2.0783 2.2216 1.4645
H 4.3696 0.4566 2.4248
C 2.9617 0.7956 0.1127